Distorted molecules, computed positions (Å), displacements from the relaxed shape (Å), forces (kJ/mol/Å, ±0.9) and work on the way back, half of force times distance (kJ/mol). Atoms in the order of the SMILES, hydrogens last

OB(O)/C=C/C=C/C1CCC1

24
positions, displacements, forces, work
O -1.129 -4.500 0.716 -0.039 -0.026 -0.016 296.6 48.6 340.2 9.1
B -1.636 -3.961 -0.303 0.166 0.012 0.024 -561.6 -70.6 -428.2 52.2
O -2.685 -4.552 -1.125 0.017 0.158 -0.074 63.5 -534.5 244.7 50.7
C -1.656 -2.551 -0.670 -0.070 -0.055 0.063 429.4 548.9 114.5 26.5
C -0.708 -1.663 -0.070 0.013 0.021 0.026 5.0 -504.4 207.9 2.6
C -0.389 -0.357 -0.376 0.103 -0.061 0.069 -154.3 469.1 -457.5 38.0
C 0.547 0.512 0.142 0.171 0.014 -0.060 -316.3 -338.5 151.7 34.0
C 0.637 1.934 0.041 0.005 0.014 0.166 110.8 -349.8 -798.4 68.4
C 0.570 2.910 0.991 0.038 -0.067 -0.016 -218.0 548.4 574.8 27.1
C 1.682 3.808 0.360 -0.045 0.094 -0.007 -176.4 -626.9 -102.6 25.1
C 2.081 2.353 -0.321 -0.014 -0.038 0.014 297.8 57.9 22.9 3.0
H -1.190 -5.392 0.897 0.073 0.001 -0.042 -31.5 -241.0 34.8 2.0
H -2.866 -5.671 -0.765 -0.059 -0.052 0.003 76.0 488.3 -171.0 15.2
H -2.044 -2.055 -1.520 0.108 0.032 0.044 -107.4 -27.2 -82.0 8.0
H -0.079 -2.165 0.820 0.068 -0.088 0.083 -127.3 122.6 -177.2 17.1
H -1.084 0.111 -1.379 -0.021 0.005 -0.102 182.4 -124.6 274.8 16.2
H 0.859 -0.006 1.006 -0.083 -0.089 -0.027 155.6 -3.1 129.3 8.1
H 0.062 2.104 -0.944 0.043 -0.125 0.030 35.9 57.9 139.7 0.8
H 0.884 2.551 1.996 0.074 0.017 0.033 -0.2 15.1 -50.2 0.7
H -0.451 3.441 1.186 -0.040 -0.066 0.067 153.0 -94.6 -35.1 1.1
H 2.427 4.152 0.899 -0.036 -0.013 -0.129 299.3 207.2 262.5 23.7
H 1.322 4.368 -0.389 -0.068 -0.093 -0.038 -116.3 235.8 -226.7 2.7
H 2.447 2.340 -1.454 -0.024 -0.087 -0.099 -72.5 -14.1 243.0 10.5
H 2.927 1.805 0.433 0.151 0.007 0.157 -223.6 129.4 -212.1 33.1

Sum of the work: 476.0 kJ/mol. Energy above the relaxed shape: 510.3 kJ/mol

O=C=C(CF)CC=O

13
positions, displacements, forces, work
O 0.555 3.055 -0.511 0.024 0.077 0.043 -122.4 -412.2 -18.8 17.7
C 0.196 1.893 -0.470 -0.018 0.023 -0.056 90.3 380.8 64.7 -1.8
C -0.194 0.650 -0.229 -0.053 0.035 0.009 252.3 75.6 -73.4 5.7
C -1.563 0.321 0.109 -0.012 0.004 -0.031 156.3 56.8 429.6 7.5
F -2.123 -0.259 -0.870 0.100 0.011 0.065 -287.9 -247.6 -456.8 30.6
C 0.805 -0.452 -0.500 -0.032 0.045 -0.024 94.8 24.1 103.9 2.2
C 1.186 -1.256 0.730 0.010 0.038 -0.032 -182.9 -9.4 422.3 7.8
O 0.733 -1.109 1.916 -0.015 -0.045 0.053 120.4 14.1 -399.3 11.8
H -1.537 -0.426 0.936 0.047 -0.029 -0.024 -6.3 84.0 -1.2 1.4
H -2.095 1.208 0.376 -0.003 -0.010 -0.041 -50.1 56.6 48.5 1.2
H 0.432 -1.150 -1.221 -0.012 0.050 -0.003 -28.7 -49.4 -54.2 1.0
H 1.787 -0.114 -0.890 0.010 0.015 0.003 -62.1 15.6 -0.6 0.2
H 1.856 -2.115 0.643 -0.006 0.028 0.055 26.5 10.9 -64.7 1.7

Sum of the work: 87.1 kJ/mol. Energy above the relaxed shape: 83.7 kJ/mol

CS(=O)(=O)[C@@H](CO)COC(F)(F)F

22
positions, displacements, forces, work
C -1.514 1.276 -1.138 0.000 0.000 0.000 -1.8 -2.0 1.0 0.0
S -0.511 -0.069 -1.678 0.000 0.000 0.000 -2.3 -4.7 4.3 0.0
O -1.319 -0.936 -2.482 0.000 0.000 0.000 -0.6 0.4 -0.8 0.0
O 0.704 0.479 -2.228 0.000 0.000 0.000 3.1 3.1 -2.1 0.0
C -0.038 -0.999 -0.218 0.000 0.000 0.000 2.2 0.1 -1.4 0.0
C 0.997 -2.036 -0.681 0.000 0.000 0.000 -0.9 1.6 2.7 0.0
O 2.274 -1.470 -0.855 0.000 0.000 0.000 0.7 2.1 -2.9 0.0
C 0.534 -0.142 0.891 0.000 0.000 0.000 -10.2 3.0 5.7 0.0
O -0.579 0.436 1.597 0.000 0.000 0.000 -24.8 -67.5 -13.8 0.0
C -0.254 1.397 2.473 0.000 0.000 0.000 -152.2 -306.5 170.8 0.0
F 0.629 0.985 3.384 0.000 0.000 0.000 15.2 -50.5 52.0 0.0
F 0.238 2.382 1.920 -0.043 -0.085 0.048 222.1 443.5 -252.1 29.7
F -1.354 1.780 3.093 0.000 0.000 0.000 -56.1 -20.7 40.3 0.0
H -2.357 0.889 -0.573 0.000 0.000 0.000 1.9 0.9 -0.9 0.0
H -0.921 1.966 -0.548 0.000 0.000 0.000 -0.6 -0.3 -0.3 0.0
H -1.853 1.748 -2.058 0.000 0.000 0.000 -0.4 1.1 -1.0 0.0
H -0.942 -1.505 0.123 0.000 0.000 0.000 0.1 0.6 0.5 0.0
H 1.094 -2.784 0.105 0.000 0.000 0.000 -0.9 -0.1 0.0 0.0
H 0.639 -2.535 -1.583 0.000 0.000 0.000 -0.1 -0.8 -1.9 0.0
H 2.204 -0.824 -1.567 0.000 0.000 0.000 0.7 -1.9 2.0 0.0
H 1.111 -0.762 1.573 0.000 0.000 0.000 2.0 -1.3 0.3 0.0
H 1.180 0.641 0.497 0.000 0.000 0.000 2.9 -0.1 -2.2 0.0

Sum of the work: 29.7 kJ/mol. Energy above the relaxed shape: 26.4 kJ/mol